Computed bond dissociation enthalpy by substituent (gas phase, 298.15 K, ±0.02 eV)

{"substituent": "tert-butyl", "molecule": "CCCC(=O)CC(C)(C)C", "product": "[CH2]CC + CC(C)(C)C[C]=O", "bond_dissociation_enthalpy_ev": 3.591}
{"substituent": "vinyl", "molecule": "C=CCC(=O)CCC", "product": "C=CC[C]=O + [CH2]CC", "bond_dissociation_enthalpy_ev": 3.639}
{"substituent": "methoxy", "molecule": "CCCC(=O)COC", "product": "[CH2]CC + COC[C]=O", "bond_dissociation_enthalpy_ev": 3.644}
{"substituent": "formyl", "molecule": "CCCC(=O)CC=O", "product": "[CH2]CC + O=[C]CC=O", "bond_dissociation_enthalpy_ev": 3.674}
{"substituent": "trifluoromethyl", "molecule": "CCCC(=O)CC(F)(F)F", "product": "[CH2]CC + O=[C]CC(F)(F)F", "bond_dissociation_enthalpy_ev": 3.679}
{"substituent": "hydroxymethyl", "molecule": "CCCC(=O)CCO", "product": "[CH2]CC + O=[C]CCO", "bond_dissociation_enthalpy_ev": 3.692}
{"substituent": "acetyl", "molecule": "CCCC(=O)CC(C)=O", "product": "[CH2]CC + CC(=O)C[C]=O", "bond_dissociation_enthalpy_ev": 3.695}
{"substituent": "ethynyl", "molecule": "C#CCC(=O)CCC", "product": "C#CC[C]=O + [CH2]CC", "bond_dissociation_enthalpy_ev": 3.701}

{"substituent": "nitro", "molecule": "NC(N)C(=O)NC[N+](=O)[O-]", "product": "N[C](N)C(=O)NC[N+](=O)[O-] + [H]", "bond_dissociation_enthalpy_ev": 3.481}
{"substituent": "bromo", "molecule": "NC(N)C(=O)NCBr", "product": "N[C](N)C(=O)NCBr + [H]", "bond_dissociation_enthalpy_ev": 3.494}
{"substituent": "acetoxy", "molecule": "CC(=O)OCNC(=O)C(N)N", "product": "CC(=O)OCNC(=O)[C](N)N + [H]", "bond_dissociation_enthalpy_ev": 3.497}
{"substituent": "chloro", "molecule": "NC(N)C(=O)NCCl", "product": "N[C](N)C(=O)NCCl + [H]", "bond_dissociation_enthalpy_ev": 3.518}
{"substituent": "acetyl", "molecule": "CC(=O)CNC(=O)C(N)N", "product": "CC(=O)CNC(=O)[C](N)N + [H]", "bond_dissociation_enthalpy_ev": 3.531}
{"substituent": "hydroxymethyl", "molecule": "NC(N)C(=O)NCCO", "product": "N[C](N)C(=O)NCCO + [H]", "bond_dissociation_enthalpy_ev": 3.556}
{"substituent": "cyclopropyl", "molecule": "NC(N)C(=O)NCC1CC1", "product": "N[C](N)C(=O)NCC1CC1 + [H]", "bond_dissociation_enthalpy_ev": 3.572}
{"substituent": "benzyl", "molecule": "NC(N)C(=O)NCCc1ccccc1", "product": "N[C](N)C(=O)NCCc1ccccc1 + [H]", "bond_dissociation_enthalpy_ev": 3.629}